**Enthalpies of isomers (computed, isolated molecules, 298.15 K)**

C4H9FN2 (±0.3 kcal/mol):

isomer: enthalpy above the lowest of these (kcal/mol)
CN(C)[C@@H]1N[C@H]1F: 22.7
CN(/C=C\N)CF: 4.9
CN(C)C(=N)CF: 0.0

C12H14 (±0.2 kcal/mol):

C=C/C=C(\C)Cc1ccccc1: 0.0
C=C/C=C(/C)Cc1ccccc1: 0.0

C9H11N7O2S (±0.8 kcal/mol):

Nc1cnnc(S(=O)(=O)CCNc2ccnnn2)c1: 32.9
CNc1cnnc(Cc2nncc(S(N)(=O)=O)n2)c1: 23.9
COC(=O)[C@@H]1CNc2nn(CNc3cnsn3)nc21: 0.0

C9H12N2O3 (±0.6 kcal/mol):

N#C[C@@]12CC[C@H]([N+](=O)[O-])CO[C@@H]1CC2: 109.2
CCO[C@@H]1Cc2nonc2[C@H]1C(C)=O: 91.0
CN(C)CC(=O)O/N=C\c1ccco1: 86.3
CCOc1nc2c(o1)[C@@H](NC(C)=O)C2: 72.6
CN(CO)c1c(O)cccc1/C=N/O: 69.6
O/N=C/[C@@H]1CCCc2nc(O)oc2C1: 61.7
CNc1c(NO)cccc1C(=O)OC: 58.3
CC(=O)C[C@@H](NC(C)=O)c1ccno1: 44.3
CN(C)c1cc(C(=O)O)cc(CO)n1: 17.6
COCN(C(=O)O)c1ccc(N)cc1: 16.8
NC(=O)[C@@H](O)[C@H](O)Cc1ccncc1: 12.4
CCc1c(O)ncc(NC(C)=O)c1O: 0.0

C8H11BO4 (±0.2 kcal/mol):

O=C(O)C/C=C/C=C\C=C/B(O)O: 3.3
O=C(O)C/C=C/C=C\C=C\B(O)O: 1.5
O=C(O)C/C=C/C=C/C=C\B(O)O: 1.3
O=C(O)C/C=C/C=C/C=C/B(O)O: 0.0

C9H7ClN2O2 (±0.6 kcal/mol):

CC(=O)COC#Cc1cc(Cl)ncn1: 34.6
N#Cc1cc(Cl)ccc1OC/C=N\O: 24.6
O[C@@H](c1ncno1)c1ccccc1Cl: 0.0